Calculated geometry (gas phase, Å, at the energy minimum)

40
C15H23ClSi
C 0.9400 -0.7966 -0.7915
C -2.4967 2.3686 2.1132
Cl -5.5404 1.7509 4.6191
H -1.7993 -0.8411 -0.1971
H 2.5826 -2.2235 -4.1662
H 2.3095 1.1906 -3.0393
H 2.1734 -0.6339 0.9895
H -1.9763 3.2199 1.6936
H -0.5810 -0.5734 -2.3265
H 3.8938 0.4459 -3.2260
C 0.2070 0.1034 1.4641
H 0.5800 -1.7974 -0.5111
H -2.2049 0.6982 -0.9396
H 0.5342 0.6359 2.3597
C 1.3713 -0.0821 0.4951
C -3.5544 2.5869 2.9901
C -2.7883 0.0029 2.3184
Si 2.3705 -1.0629 -1.9875
C 3.0639 0.5877 -2.5318
C -0.2323 -0.0465 -1.4358
H 3.3277 -2.9999 -0.7637
C -3.8464 0.1994 3.1958
H 1.3072 -2.9541 -3.1945
H 3.4382 1.1638 -1.6842
C -1.3950 0.1397 -0.4655
H 4.5251 -2.2761 -1.8350
H 1.7786 0.9031 0.2415
H 1.0136 -1.4347 -4.0396
H -3.8593 3.5881 3.2560
H 4.1418 -1.5066 -0.2983
C -4.2213 1.4955 3.5247
H -2.5012 -1.0095 2.0668
C 3.7138 -2.0515 -1.1407
H -4.3771 -0.6385 3.6231
C -0.9498 0.8617 0.8087
H -0.1490 -0.8788 1.7899
H -0.5732 1.8482 0.5151
C -2.0958 1.0811 1.7621
C 1.7596 -2.0042 -3.4840
H 0.1099 0.9398 -1.7689
SMILES: C[Si](C)(C)[C@H]1CC[C@H](c2ccc(Cl)cc2)CC1